Computed enthalpies of isomers (isolated molecules, 298.15 K):

C8H8FNO2 (±2 kJ/mol):

isomer,ΔH relative to the lowest isomer listed (kJ/mol)
O=[N+]([O-])CCc1ccc(F)cc1,291.8
C=C(O)N(O)c1ccccc1F,272.6
O=C(CF)[C@H](O)c1ccncc1,101.7
Nc1cccc(C(=O)OCF)c1,1.6
N[C@H](C(=O)O)c1ccc(F)cc1,0.0

C10H20N2O2S (±1 kJ/mol):

isomer,ΔH relative to the lowest isomer listed (kJ/mol)
CO[C@]12C[C@H](NO)[C@H](CN)[C@@H]1CCCS2,24.5
CO[C@]12C[C@H](NO)[C@@H](CN)[C@H]1CCCS2,15.1
CO[C@]12C[C@H](NO)[C@@H](CN)[C@@H]1CCCS2,3.0
CO[C@]12C[C@H](NO)[C@H](CN)[C@H]1CCCS2,0.0

C9H9F3 (±0.9 kJ/mol):

isomer,ΔH relative to the lowest isomer listed (kJ/mol)
C#CC/C(=C/C(F)(F)F)C1CC1,1.9
C#CC/C(=C\C(F)(F)F)C1CC1,0.0

C6H7NO (±0.8 kJ/mol):

isomer,ΔH relative to the lowest isomer listed (kJ/mol)
C#C[C@H]1NC(=O)[C@H]1C,0.0
C#C[C@H]1NC(=O)[C@@H]1C,0.0

C13H15N3O3 (±1.2 kJ/mol):

isomer,ΔH relative to the lowest isomer listed (kJ/mol)
NC(=O)[C@]1(C(=O)O)CCC[C@@H]1/C=N\c1cccnc1,28.1
NC(=O)[C@]1(C(=O)O)CCC[C@H]1/C=N\c1cccnc1,27.8
NC(=O)[C@]1(C(=O)O)CCC[C@H]1/C=N/c1cccnc1,11.8
NC(=O)[C@]1(C(=O)O)CCC[C@@H]1/C=N/c1cccnc1,0.0

C10H20NOP (±1 kJ/mol):

isomer,ΔH relative to the lowest isomer listed (kJ/mol)
CO/C(CC1CCC1)=N\CP(C)C,16.5
CO/C(CC1CCC1)=N/CP(C)C,0.0